Conformers, calculated (gas phase, atoms numbered as in the SMILES, hydrogens last, ±0.004 eV):

**CC#CCC(=O)O[C@@H](C)C[SiH3]**

| conformer | shape | energy above the lowest (eV) |
| --- | --- | --- |
| 1 | C3-C4-C5-O6 131°; C4-C5-O7-C8 180°; C5-O7-C8-C9 82°; O7-C8-C10-Si11 50° | 0.000 |
| 2 | C3-C4-C5-O6 -5°; C4-C5-O7-C8 178°; C5-O7-C8-C9 158°; O7-C8-C10-Si11 177° | 0.019 |
| 3 | C3-C4-C5-O6 113°; C4-C5-O7-C8 -179°; C5-O7-C8-C9 159°; O7-C8-C10-Si11 -45° | 0.022 |
| 4 | C3-C4-C5-O6 0°; C4-C5-O7-C8 -180°; C5-O7-C8-C9 81°; O7-C8-C10-Si11 176° | 0.033 |
| 5 | C3-C4-C5-O6 113°; C4-C5-O7-C8 177°; C5-O7-C8-C9 83°; O7-C8-C10-Si11 175° | 0.037 |

**CN(C)c1cccc(/C=C/CCN)c1**

| conformer | shape | energy above the lowest (eV) |
| --- | --- | --- |
| 1 | C1-N2-C4-C5 -18°; C7-C8-C9-C10 0°; C9-C10-C11-C12 -112°; C10-C11-C12-N13 66°; C11-C12-N13-H30 -59° | 0.000 |
| 2 | C1-N2-C4-C5 1°; C7-C8-C9-C10 166°; C9-C10-C11-C12 112°; C10-C11-C12-N13 -64°; C11-C12-N13-H30 -62° | 0.031 |
| 3 | C1-N2-C4-C5 -17°; C7-C8-C9-C10 -11°; C9-C10-C11-C12 117°; C10-C11-C12-N13 176°; C11-C12-N13-H30 66° | 0.042 |
| 4 | C1-N2-C4-C5 164°; C7-C8-C9-C10 168°; C9-C10-C11-C12 -116°; C10-C11-C12-N13 -176°; C11-C12-N13-H30 -64° | 0.043 |
| 5 | C1-N2-C4-C5 -21°; C7-C8-C9-C10 166°; C9-C10-C11-C12 116°; C10-C11-C12-N13 176°; C11-C12-N13-H30 -178° | 0.044 |

**NCC/C=C/CCO**

| conformer | shape | energy above the lowest (eV) |
| --- | --- | --- |
| 1 | H9-N1-C2-C3 79°; N1-C2-C3-C4 -52°; C2-C3-C4-C5 117°; C4-C5-C6-C7 111°; C5-C6-C7-O8 -56° | 0.000 |
| 2 | H9-N1-C2-C3 -65°; N1-C2-C3-C4 -176°; C2-C3-C4-C5 -114°; C4-C5-C6-C7 107°; C5-C6-C7-O8 -63° | 0.022 |
| 3 | H9-N1-C2-C3 -59°; N1-C2-C3-C4 -179°; C2-C3-C4-C5 -112°; C4-C5-C6-C7 108°; C5-C6-C7-O8 -63° | 0.022 |
| 4 | H9-N1-C2-C3 -73°; N1-C2-C3-C4 62°; C2-C3-C4-C5 116°; C4-C5-C6-C7 108°; C5-C6-C7-O8 -62° | 0.023 |
| 5 | H9-N1-C2-C3 -172°; N1-C2-C3-C4 64°; C2-C3-C4-C5 120°; C4-C5-C6-C7 -109°; C5-C6-C7-O8 63° | 0.026 |

**C#C[C@@H](NC(=O)c1ccccc1)OC(C)=O**

| conformer | shape | energy above the lowest (eV) |
| --- | --- | --- |
| 1 | C2-C3-N4-C5 -140°; C3-N4-C5-O6 9°; N4-C5-C7-C8 -159°; C2-C3-O13-C14 -68°; C3-O13-C14-C15 176° | 0.000 |
| 2 | C2-C3-N4-C5 -146°; C3-N4-C5-O6 4°; N4-C5-C7-C8 160°; C2-C3-O13-C14 -67°; C3-O13-C14-C15 177° | 0.001 |
| 3 | C2-C3-N4-C5 -163°; C3-N4-C5-O6 6°; N4-C5-C7-C8 160°; C2-C3-O13-C14 90°; C3-O13-C14-C15 177° | 0.041 |
| 4 | C2-C3-N4-C5 -157°; C3-N4-C5-O6 4°; N4-C5-C7-C8 -159°; C2-C3-O13-C14 87°; C3-O13-C14-C15 176° | 0.057 |
| 5 | C2-C3-N4-C5 -154°; C3-N4-C5-O6 5°; N4-C5-C7-C8 26°; C2-C3-O13-C14 84°; C3-O13-C14-C15 176° | 0.057 |